Tautomers, computed (gas phase, 298.15 K, ±2 kJ/mol):

| tautomer A | tautomer B | ΔH (A to B) (kJ/mol) | ΔG (A to B) (kJ/mol) |
| --- | --- | --- | --- |
| CSC1CCCCC1C(C)=O | CSC1CCCCC1=C(C)O | 45.3 | 45.0 |
| CSC1CCCCC1C(C)=O | C=C(O)C1CCCCC1SC | 51.3 | 54.3 |
| CSC1CCCCC1C(N)=O | CSC1CCCCC1=C(N)O | 94.9 | 97.8 |
| CSC1CCCCC1C(N)=O | CSC1CCCCC1C(=N)O | 50.9 | 52.4 |
| CSC1CCCCC1NC(C)=O | C=C(O)NC1CCCCC1SC | 113.2 | 120.2 |
| CSC1CCCCC1NC(C)=O | CSC1CCCCC1N=C(C)O | 65.1 | 68.9 |
| CSC1CCCCC1OC(C)=O | C=C(O)OC1CCCCC1SC | 115.6 | 119.5 |
| CSC1CCCCC1[N+](=O)[O-] | CSC1CCCCC1=[N+]([O-])O | 45.5 | 44.4 |
| N#CC1CCCCC1C(N)=O | N#CC1CCCCC1C(=N)O | 60.3 | 62.1 |
| N#CC1CCCCC1C(N)=O | N#CC1CCCCC1=C(N)O | 101.1 | 100.0 |